Bond lengths and angles, computed (gas phase, atoms numbered as in the SMILES, hydrogens last)

CS/C=C(/S)C1CC1

bond: length (Å)
C1-S2: 1.802
S2-C3: 1.749
C3=C4: 1.343
C4-S5: 1.770
C4-C6: 1.482
C6-C7: 1.504
C7-C8: 1.502
C8-C6: 1.508

angle: value (degrees)
C1-S2-C3: 98.7
S2-C3-C4: 124.9
C3-C4-S5: 117.2
C3-C4-C6: 125.2
S5-C4-C6: 117.3
C4-C6-C7: 120.5
C4-C6-C8: 119.0
C7-C6-C8: 59.8
C6-C7-C8: 60.2
C7-C8-C6: 59.9

CS/C=C(\S)C1CC1

bond: length (Å)
C1-S2: 1.803
S2-C3: 1.748
C3=C4: 1.342
C4-S5: 1.759
C4-C6: 1.485
C6-C7: 1.508
C7-C8: 1.503
C8-C6: 1.500

angle: value (degrees)
C1-S2-C3: 99.0
S2-C3-C4: 125.0
C3-C4-S5: 124.8
C3-C4-C6: 122.7
S5-C4-C6: 112.5
C4-C6-C7: 119.7
C4-C6-C8: 121.4
C7-C6-C8: 59.9
C6-C7-C8: 59.8
C7-C8-C6: 60.3

C#CCSSCC(C)=O

bond: length (Å)
C1#C2: 1.205
C2-C3: 1.451
C3-S4: 1.834
S4-S5: 2.022
S5-C6: 1.821
C6-C7: 1.513
C7-C8: 1.504
C7=O9: 1.212

angle: value (degrees)
C1-C2-C3: 178.2
C2-C3-S4: 113.5
C3-S4-S5: 104.9
S4-S5-C6: 103.7
S5-C6-C7: 110.5
C6-C7-C8: 117.1
C6-C7-O9: 120.3
C8-C7-O9: 122.6